## Computed reaction energies (isolated molecules, 298.15 K, machine-learned potential, ±0.03 eV)

reaction	reaction enthalpy (eV)
CC(=O)NCOC(=N)CCC#N + chlorine, ClCl -> CC(=O)NC(Cl)OC(=N)CCC#N + hydrogen chloride, Cl	-1.116
CC(=O)NCOC(=N)CCC#N + water, O -> CC(=O)NCOC(=N)CCC(N)=O	-0.663
CC(=O)NCOC(=N)CCC#N + methane, C -> acetonitrile, CC#N + CCC(=N)OCNC(C)=O	0.190
CC(=O)NCOC(=N)CCC#N + chlorine, ClCl -> CC(=O)NCOC(=N)C(Cl)CC#N + hydrogen chloride, Cl	-1.038